**Isomers (computed, gas phase, 298.15 K, machine-learned potential, ±0.9 kJ/mol)**

**C7H10O5**

isomer	enthalpy above the lowest of these (kJ/mol)
COC(=O)C(=O)/C=C\[C@H](O)CO	0.0
COC(=O)C(=O)/C=C/[C@H](O)CO	0.5

**C9H16N2S2**

isomer	enthalpy above the lowest of these (kJ/mol)
C1C[C@H]2CN[C@H]3SCSC[C@]23CN1	0.5
C1C[C@H]2CN[C@H]3SCSC[C@@]23CN1	3.0
C1C[C@H]2CN[C@@H]3SCSC[C@@]23CN1	73.3
C1C[C@H]2CN[C@@H]3SCSC[C@]23CN1	0.0